Heats of reaction, calculated (isolated molecules, 298.15 K, ±0.8 kcal/mol)

| reaction | ΔH (kcal/mol) |
| --- | --- |
| Cc1ccc(CN(C)C=O)cc1 + O[N+](=O)[O-] (nitric acid) → Cc1ccc(CN(C)C=O)c([N+](=O)[O-])c1 + O (water) | -28.0 |
| Cc1ccc(CN(C)C=O)cc1 + O[N+](=O)[O-] (nitric acid) → Cc1ccc(CN(C)C=O)cc1[N+](=O)[O-] + O (water) | -28.9 |
| Cc1ccc(CN(C)C=O)cc1 + ClCl (chlorine) → Cc1ccc(CN(C)C=O)cc1Cl + Cl (hydrogen chloride) | -30.3 |
| Cc1ccc(CN(C)C=O)cc1 + C (methane) → CN(C)C=O (N,N-dimethylformamide) + Cc1ccc(C)cc1 | 4.6 |
| Cc1ccc(CN(C)C=O)cc1 + O (water) → CNCc1ccc(C)cc1 + O=CO (formic acid) | 9.8 |
| Cc1ccc(CN(C)C=O)cc1 + OO (hydrogen peroxide) → Cc1ccc(CN(C)C(=O)O)cc1 + O (water) | -81.8 |
| Cc1ccc(CN(C)C=O)cc1 + ClCl (chlorine) → Cc1ccc(CN(C=O)CCl)cc1 + Cl (hydrogen chloride) | -30.2 |
| Cc1ccc(CN(C)C=O)cc1 + ClCl (chlorine) → Cc1ccc(CN(C)C=O)c(Cl)c1 + Cl (hydrogen chloride) | -29.8 |
| CC(=O)NCCc1cccc(N)c1 + O[N+](=O)[O-] (nitric acid) → CC(=O)NCCc1cccc(N)c1[N+](=O)[O-] + O (water) | -29.2 |
| CC(=O)NCCc1cccc(N)c1 + C (methane) → CC (ethane) + Nc1cccc(CCNC=O)c1 | 9.1 |
| CC(=O)NCCc1cccc(N)c1 + ClCl (chlorine) → Nc1cccc(CCNC(=O)CCl)c1 + Cl (hydrogen chloride) | -27.3 |
| CC(=O)NCCc1cccc(N)c1 + O[N+](=O)[O-] (nitric acid) → CC(=O)NCCc1ccc([N+](=O)[O-])c(N)c1 + O (water) | -32.7 |
| CC(=O)NCCc1cccc(N)c1 + ClCl (chlorine) → CC(=O)NCCc1ccc(Cl)c(N)c1 + Cl (hydrogen chloride) | -30.5 |
| CC(=O)NCCc1cccc(N)c1 + O (water) → CC(=O)O (acetic acid) + NCCc1cccc(N)c1 | 6.6 |
| CC(=O)NCCc1cccc(N)c1 + ClCl (chlorine) → CC(=O)NCCc1cc(N)cc(Cl)c1 + Cl (hydrogen chloride) | -29.7 |
| CC(=O)NCCc1cccc(N)c1 + ClCl (chlorine) → CC(=O)NC(Cl)Cc1cccc(N)c1 + Cl (hydrogen chloride) | -31.2 |